Conformers of CC(C)(C)[C@@H]1O[C@@H]1C(=O)O, calculated (isolated molecules, atoms numbered as in the SMILES, hydrogens last, from a machine-learned potential, ±0.4 kJ/mol):

conformer	shape	ΔE (kJ/mol)
1	C1-C2-C5-O6 163°; O6-C7-C8-O9 -169°; C7-C8-O10-H22 -6°; hydrogen bond O10-H···O6 2.07 Å	0.00
2	C1-C2-C5-O6 165°; O6-C7-C8-O9 -160°; C7-C8-O10-H22 178°	3.25
3	C1-C2-C5-O6 -74°; O6-C7-C8-O9 17°; C7-C8-O10-H22 -176°	3.81
4	C1-C2-C5-O6 -75°; O6-C7-C8-O9 21°; C7-C8-O10-H22 6°	23.81